Bond strengths (computed, isolated molecules, 298.15 K, ±2 kJ/mol)

**C#CCC=COCCN**

bond: radicals formed, bond dissociation enthalpy (kJ/mol)
C-O: C#CCC=C[O] + [CH2]CN, 267.9
C-H: C#C[CH]C=COCCN + hydrogen atom ([H]), 325.6
C-C: C#CCC=CO[CH2] + [CH2]N, 342.8
C-N: C#CCC=COC[CH2] + amino radical ([NH2]), 363.6
C-C: C#C[CH2] + [CH]=COCCN, 379.7
C-H: C#CCC=COC[CH]N + hydrogen atom ([H]), 381.4
C-H: C#CCC=CO[CH]CN + hydrogen atom ([H]), 407.8
N-H: C#CCC=COCC[NH] + hydrogen atom ([H]), 420.1
C-O: [CH]=CCC#C + NCC[O], 421.5
C-H: C#CCC=[C]OCCN + hydrogen atom ([H]), 455.0
C-C: [C]#C + [CH2]C=COCCN, 455.7
C-H: C#CC[C]=COCCN + hydrogen atom ([H]), 464.0
C-H: [C]#CCC=COCCN + hydrogen atom ([H]), 557.0

**CCC(C)(C)C(N)=O**

C-C: ethyl radical ([CH2]C) + C[C](C)C(N)=O, 333.1
C-C: CC[C](C)C(N)=O + methyl radical ([CH3]), 339.1
C-C: CC[C](C)C + N[C]=O, 351.3
C-C: methyl radical ([CH3]) + [CH2]C(C)(C)C(N)=O, 371.5
C-N: CCC(C)(C)[C]=O + amino radical ([NH2]), 406.7
C-H: C[CH]C(C)(C)C(N)=O + hydrogen atom ([H]), 410.5
C-H: [CH2]CC(C)(C)C(N)=O + hydrogen atom ([H]), 422.8
C-H: [CH2]C(C)(CC)C(N)=O + hydrogen atom ([H]), 425.4
N-H: CCC(C)(C)C([NH])=O + hydrogen atom ([H]), 464.5